## Geometry and vibrations, computed (gas phase, Å, at the energy minimum)

### CN(/C=C\[C@@H]1CO1)CCN, C7H14N2O

24
CN(/C=C\[C@@H]1CO1)CCN C7H14N2O
C 0.9157 -1.3933 -0.7041
H -3.2229 1.0786 -0.6558
H -1.4676 -0.8557 -2.3186
N 1.2632 -0.0311 -0.3636
C -2.9581 0.1133 -1.0686
H 1.7644 -2.0307 -0.4569
H 0.7447 -1.4570 -1.7770
C 0.5537 1.0304 -0.8665
H -0.7240 0.2101 1.4886
O -2.0110 -0.6281 -0.2972
H 0.0320 -1.7713 -0.1848
H 2.9026 -0.4411 0.8484
H 2.2758 1.2084 0.9375
C 1.1718 -0.2225 2.1184
N -0.1091 0.4473 2.2596
C 1.9867 0.1570 0.8773
H 1.0624 1.9783 -0.7258
C -0.6319 1.0413 -1.5094
H -0.9562 1.9901 -1.9136
H 1.7807 -0.0218 3.0025
H 0.9859 -1.2977 2.1091
H -3.7711 -0.4754 -1.4731
H 0.0088 1.4519 2.2444
C -1.5966 -0.0810 -1.5708

Vibrational wavenumbers, cm⁻¹: 58, 78, 84, 111, 186, 198, 266, 269, 291, 336, 350, 394, 440, 519, 591, 686, 728, 795, 817, 864, 871, 905, 930, 954, 958, 1023, 1080, 1101, 1110, 1139, 1156, 1159, 1174, 1179, 1243, 1273, 1283, 1305, 1368, 1378, 1393, 1404, 1432, 1458, 1480, 1488, 1496, 1503, 1526, 1537, 1676, 1685, 3012, 3022, 3039, 3068, 3088, 3091, 3112, 3120, 3131, 3143, 3188, 3208, 3482, 3571
Zero-point energy: 556 kJ/mol
Entropy at 298.15 K (vibrations below 60 cm^-1 counted as 60): 430.8 J/(mol K)
Rotational constants (GHz): 2.040, 0.945, 0.823

### CN(/C=C/[C@@H]1CO1)CP(C)C, C8H16NOP

27
CN(/C=C/[C@@H]1CO1)CP(C)C C8H16NOP
H -5.2441 0.8545 -0.6526
H -4.2949 0.4285 -2.1655
C -0.9288 -0.5160 -0.0593
H -3.1721 0.6099 0.7239
H 0.9483 -1.2135 1.5245
H 1.9901 2.4830 1.2411
P 2.4502 0.2990 0.3036
C -1.8568 -0.0063 -0.8886
C 3.5647 -0.0875 1.7124
C -3.0623 0.6399 -0.3558
H 4.2247 0.7604 1.8907
C 0.5060 -1.3320 -1.8177
C 1.3274 -1.1782 0.4991
O -3.4203 1.9165 -0.9263
H -1.0670 -0.4185 1.0124
H -0.3324 -1.7985 -2.3339
C 1.3987 1.5795 1.0944
H -1.7460 -0.0417 -1.9639
C -4.2823 0.7993 -1.1476
N 0.1994 -1.2201 -0.4099
H 1.0112 1.2504 2.0609
H 3.0080 -0.2974 2.6280
H 4.1864 -0.9480 1.4683
H 0.7043 -0.3601 -2.2821
H 1.3865 -1.9586 -1.9397
H 1.9379 -2.0711 0.3424
H 0.5631 1.8265 0.4411

Vibrational wavenumbers, cm⁻¹: 33, 40, 71, 114, 126, 144, 167, 191, 218, 229, 235, 278, 285, 324, 347, 384, 480, 495, 586, 670, 706, 733, 792, 808, 817, 838, 855, 885, 906, 948, 965, 967, 972, 1096, 1101, 1148, 1151, 1162, 1189, 1194, 1246, 1282, 1293, 1317, 1318, 1334, 1346, 1409, 1449, 1456, 1467, 1469, 1473, 1477, 1482, 1493, 1520, 1534, 1709, 2999, 3010, 3019, 3022, 3070, 3081, 3101, 3108, 3109, 3123, 3126, 3129, 3132, 3151, 3190, 3194
Zero-point energy: 606 kJ/mol
Entropy at 298.15 K (vibrations below 60 cm^-1 counted as 60): 489.1 J/(mol K)
Rotational constants (GHz): 1.903, 0.407, 0.363

### CN(/C=C\[C@@H]1CO1)CP(C)C, C8H16NOP

27
CN(/C=C\[C@@H]1CO1)CP(C)C C8H16NOP
H -0.7525 -1.8086 -0.2237
H 2.1704 -0.3553 1.3904
H 2.5862 0.0659 -0.8886
C 1.3119 0.3117 1.4188
H -1.1578 0.6232 -1.7158
H -3.7447 2.7892 0.5789
H -1.1385 0.4043 2.3733
H 1.5365 1.2148 0.8448
O 3.6503 -1.6786 -0.3563
H -3.8248 1.0948 1.0943
H 4.3669 -1.0106 -2.2440
C 3.6073 -1.6287 -1.7817
N 0.1397 -0.3880 0.9417
H 1.1348 0.6086 2.4525
C 1.2057 -1.6339 -0.9093
H -2.7727 0.2198 -1.0973
C -2.0408 1.0215 -1.2172
H -3.1269 2.3308 2.1629
C 0.1874 -1.2830 -0.0948
C 2.5368 -1.0090 -1.0044
H 3.4143 -2.5798 -2.2638
H 1.0187 -2.4827 -1.5526
P -1.5576 1.7535 0.3956
H -2.4663 1.7977 -1.8523
C -1.1394 0.1796 1.3030
C -3.2237 2.0057 1.1277
H -1.9213 -0.5628 1.1181

Vibrational wavenumbers, cm⁻¹: 29, 38, 45, 76, 112, 163, 174, 190, 209, 235, 250, 278, 308, 313, 347, 416, 452, 559, 670, 701, 719, 730, 744, 794, 804, 821, 839, 890, 903, 947, 959, 964, 968, 1074, 1102, 1125, 1151, 1160, 1180, 1202, 1269, 1290, 1294, 1301, 1316, 1333, 1378, 1430, 1455, 1466, 1467, 1470, 1477, 1481, 1497, 1503, 1528, 1538, 1690, 3005, 3010, 3019, 3022, 3066, 3081, 3103, 3108, 3109, 3127, 3128, 3136, 3148, 3159, 3185, 3196
Zero-point energy: 607 kJ/mol
Entropy at 298.15 K (vibrations below 60 cm^-1 counted as 60): 490.5 J/(mol K)
Rotational constants (GHz): 2.297, 0.407, 0.384

### CN(/C=C\[C@@H]1CO1)C[SiH3], C6H13NOSi

22
CN(/C=C\[C@@H]1CO1)C[SiH3] C6H13NOSi
H -0.3895 0.0945 1.2538
C -1.2062 0.0490 0.5350
H -2.8057 1.7541 -0.9323
C 0.4331 -1.3521 -0.6532
H -2.6675 -0.6594 -1.5401
C 3.0919 0.7512 1.0934
N -0.7739 -0.6724 -0.6692
C 1.8425 0.4045 0.4219
H -2.0097 -0.5168 1.0256
C -1.8662 -1.3644 -1.3258
H -0.6435 2.6033 -0.3390
H -2.2744 -2.1690 -0.7009
H 2.4322 -1.6294 -0.1700
O 1.9062 0.5609 1.8645
H -1.5256 -1.7837 -2.2692
H 0.4080 -2.3131 -1.1559
C 1.6020 -0.9391 -0.1297
H 3.4582 1.7695 1.0574
Si -1.7834 1.7939 0.1333
H 1.2973 1.2127 -0.0536
H -2.3698 2.4242 1.3335
H 3.8439 -0.0184 1.2205

Vibrational wavenumbers, cm⁻¹: 39, 51, 87, 139, 164, 178, 190, 237, 298, 340, 361, 427, 514, 561, 585, 701, 728, 767, 800, 829, 863, 898, 947, 950, 960, 963, 968, 1060, 1105, 1140, 1150, 1157, 1162, 1191, 1244, 1282, 1290, 1305, 1380, 1383, 1458, 1474, 1491, 1506, 1520, 1533, 1690, 2247, 2250, 2257, 2976, 2978, 3090, 3105, 3114, 3136, 3137, 3149, 3196, 3198
Zero-point energy: 472 kJ/mol
Entropy at 298.15 K (vibrations below 60 cm^-1 counted as 60): 435.7 J/(mol K)
Rotational constants (GHz): 1.835, 0.924, 0.664

### CN(/C=C\[C@@H]1CO1)Cc1ccc(Cl)cc1, C12H14ClNO

29
CN(/C=C\[C@@H]1CO1)Cc1ccc(Cl)cc1 C12H14ClNO
C -1.1661 -2.3296 -2.2567
H 3.5826 0.9727 0.4244
C -0.6805 -0.0123 -2.7377
C -1.2246 1.1202 1.6613
C 0.0556 1.8490 1.7446
H -1.6192 -3.2644 -2.5514
H 2.8234 0.1966 -0.9737
H 0.0703 -0.8826 1.4768
H -2.2155 2.2583 3.2557
C -2.3496 1.4704 2.5241
H 3.4398 -0.7879 0.3608
H -1.4707 0.6578 0.7121
C 0.0944 -1.0030 -0.6685
H -0.7602 0.8363 -3.4007
O -1.6059 0.2807 2.7848
C -0.0103 0.0910 -1.5226
C 2.9426 0.1507 0.1132
C -0.4885 -2.2108 -1.0507
C -1.2541 -1.2237 -3.0930
N 1.6786 0.2322 0.8101
H -0.4147 -3.0714 -0.3979
C 1.2699 1.4347 1.3227
H -3.3635 1.3119 2.1792
H 0.0367 2.8215 2.2159
C 0.8012 -0.9022 0.6681
H 1.4011 -1.8054 0.8094
Cl -2.0913 -1.3621 -4.6031
H 2.0908 2.1339 1.4279
H 0.4279 1.0375 -1.2348

Vibrational wavenumbers, cm⁻¹: 24, 41, 59, 63, 89, 120, 139, 174, 192, 240, 294, 312, 336, 362, 394, 415, 436, 485, 506, 569, 638, 674, 700, 709, 730, 793, 810, 827, 836, 847, 911, 959, 960, 962, 986, 1009, 1034, 1075, 1105, 1120, 1124, 1140, 1155, 1162, 1187, 1196, 1205, 1221, 1267, 1293, 1300, 1323, 1342, 1383, 1386, 1423, 1439, 1465, 1489, 1495, 1504, 1530, 1531, 1541, 1622, 1647, 1691, 3005, 3028, 3071, 3096, 3104, 3131, 3140, 3162, 3173, 3186, 3189, 3198, 3211, 3212
Zero-point energy: 621 kJ/mol
Entropy at 298.15 K (vibrations below 60 cm^-1 counted as 60): 513.4 J/(mol K)
Rotational constants (GHz): 0.832, 0.287, 0.248

### CN(/C=C/C=O)CB(O)O, C5H10BNO3

20
CN(/C=C/C=O)CB(O)O C5H10BNO3
H 2.7398 -0.9470 -0.7946
H -0.5465 -1.8294 0.0852
H 1.1216 -2.0663 0.5331
C -2.2736 1.4283 -1.7292
O -3.4855 1.5267 -1.6906
H -0.5820 1.0542 1.2530
H -2.0138 -0.2132 -0.3301
H 2.5258 0.3960 0.3395
C 2.1747 -0.0361 -0.6017
C 0.3421 -1.3087 0.4523
H 0.2993 1.2218 -1.7931
H -1.6820 2.1030 -2.3806
O 0.2249 -1.4891 2.9647
B 0.0447 -0.6842 1.8863
H 2.3678 0.6717 -1.4033
O -0.3678 0.5967 2.0714
C -1.4889 0.4805 -0.9712
C -0.1347 0.4847 -1.1252
H -0.0261 -1.0541 3.7831
N 0.7603 -0.3356 -0.5490

Vibrational wavenumbers, cm⁻¹: 45, 61, 76, 132, 159, 164, 214, 255, 296, 356, 413, 421, 445, 502, 547, 584, 632, 647, 778, 815, 874, 920, 978, 1022, 1031, 1061, 1117, 1152, 1161, 1186, 1244, 1278, 1320, 1358, 1391, 1426, 1448, 1459, 1465, 1478, 1492, 1533, 1680, 1731, 2879, 3014, 3038, 3089, 3099, 3142, 3155, 3203, 3804, 3849
Zero-point energy: 422 kJ/mol
Entropy at 298.15 K (vibrations below 60 cm^-1 counted as 60): 438.7 J/(mol K)
Rotational constants (GHz): 1.850, 0.748, 0.590